## Conformers, computed (isolated molecules, atoms numbered as in the SMILES, hydrogens last, from a machine-learned potential, ±0.004 eV)

### COC(=O)CNC(=O)c1cccc(C(C)C)c1

conformer,shape,ΔE (eV)
1,C1-O2-C3-O4 0°; O2-C3-C5-N6 176°; C3-C5-N6-C7 173°; C5-N6-C7-O8 3°; N6-C7-C9-C10 -18°,0.000
2,C1-O2-C3-O4 0°; O2-C3-C5-N6 177°; C3-C5-N6-C7 171°; C5-N6-C7-O8 4°; N6-C7-C9-C10 -18°,0.006
3,C1-O2-C3-O4 0°; O2-C3-C5-N6 178°; C3-C5-N6-C7 170°; C5-N6-C7-O8 5°; N6-C7-C9-C10 161°,0.006
4,C1-O2-C3-O4 0°; O2-C3-C5-N6 169°; C3-C5-N6-C7 -82°; C5-N6-C7-O8 -11°; N6-C7-C9-C10 18°,0.048
5,C1-O2-C3-O4 0°; O2-C3-C5-N6 -170°; C3-C5-N6-C7 83°; C5-N6-C7-O8 11°; N6-C7-C9-C10 161°,0.058

### COC(=O)CNC(=O)c1cccc(C(F)(F)F)c1

conformer,shape,ΔE (eV)
1,C1-O2-C3-O4 0°; O2-C3-C5-N6 -177°; C3-C5-N6-C7 -173°; C5-N6-C7-O8 -2°; N6-C7-C9-C10 -162°,0.000
2,C1-O2-C3-O4 0°; O2-C3-C5-N6 178°; C3-C5-N6-C7 179°; C5-N6-C7-O8 0°; N6-C7-C9-C10 169°,0.003
3,C1-O2-C3-O4 0°; O2-C3-C5-N6 -177°; C3-C5-N6-C7 -174°; C5-N6-C7-O8 -2°; N6-C7-C9-C10 18°,0.008
4,C1-O2-C3-O4 0°; O2-C3-C5-N6 179°; C3-C5-N6-C7 179°; C5-N6-C7-O8 1°; N6-C7-C9-C10 -4°,0.012
5,C1-O2-C3-O4 0°; O2-C3-C5-N6 171°; C3-C5-N6-C7 -80°; C5-N6-C7-O8 -11°; N6-C7-C9-C10 -162°,0.044

### COC(=O)CNC(=O)c1cccc(F)c1

conformer,shape,ΔE (eV)
1,C1-O2-C3-O4 0°; O2-C3-C5-N6 -177°; C3-C5-N6-C7 -179°; C5-N6-C7-O8 0°; N6-C7-C9-C10 14°,0.000
2,C1-O2-C3-O4 0°; O2-C3-C5-N6 -178°; C3-C5-N6-C7 -176°; C5-N6-C7-O8 -2°; N6-C7-C9-C10 -163°,0.008
3,C1-O2-C3-O4 0°; O2-C3-C5-N6 -172°; C3-C5-N6-C7 77°; C5-N6-C7-O8 11°; N6-C7-C9-C10 159°,0.053
4,C1-O2-C3-O4 1°; O2-C3-C5-N6 169°; C3-C5-N6-C7 -81°; C5-N6-C7-O8 -13°; N6-C7-C9-C10 -26°,0.073
5,C1-O2-C3-O4 -3°; O2-C3-C5-N6 -17°; C3-C5-N6-C7 -67°; C5-N6-C7-O8 -8°; N6-C7-C9-C10 21°,0.097

### COC(=O)CNC(=O)c1cccc(NC(C)=O)c1

conformer,shape,ΔE (eV)
1,C1-O2-C3-O4 1°; O2-C3-C5-N6 -180°; C3-C5-N6-C7 -169°; C5-N6-C7-O8 -4°; N6-C7-C9-C10 15°,0.000
2,C1-O2-C3-O4 0°; O2-C3-C5-N6 -177°; C3-C5-N6-C7 -177°; C5-N6-C7-O8 -1°; N6-C7-C9-C10 16°,0.000
3,C1-O2-C3-O4 -1°; O2-C3-C5-N6 -171°; C3-C5-N6-C7 76°; C5-N6-C7-O8 11°; N6-C7-C9-C10 -20°,0.047
4,C1-O2-C3-O4 0°; O2-C3-C5-N6 176°; C3-C5-N6-C7 175°; C5-N6-C7-O8 3°; N6-C7-C9-C10 -23°,0.084
5,C1-O2-C3-O4 0°; O2-C3-C5-N6 -5°; C3-C5-N6-C7 174°; C5-N6-C7-O8 2°; N6-C7-C9-C10 164°,0.102

### COC(=O)CNC(=O)c1cccc(O)c1

conformer,shape,ΔE (eV)
1,C1-O2-C3-O4 0°; O2-C3-C5-N6 -179°; C3-C5-N6-C7 -169°; C5-N6-C7-O8 -4°; N6-C7-C9-C10 16°,0.000
2,C1-O2-C3-O4 0°; O2-C3-C5-N6 177°; C3-C5-N6-C7 175°; C5-N6-C7-O8 2°; N6-C7-C9-C10 -20°,0.037
3,C1-O2-C3-O4 0°; O2-C3-C5-N6 176°; C3-C5-N6-C7 175°; C5-N6-C7-O8 3°; N6-C7-C9-C10 160°,0.040
4,C1-O2-C3-O4 -1°; O2-C3-C5-N6 -171°; C3-C5-N6-C7 77°; C5-N6-C7-O8 10°; N6-C7-C9-C10 -20°,0.048
5,C1-O2-C3-O4 0°; O2-C3-C5-N6 171°; C3-C5-N6-C7 -80°; C5-N6-C7-O8 -10°; N6-C7-C9-C10 -161°,0.080

### COC(=O)CNC(=O)c1cccc(S(C)(=O)=O)c1

conformer,shape,ΔE (eV)
1,C1-O2-C3-O4 -1°; O2-C3-C5-N6 176°; C3-C5-N6-C7 172°; C5-N6-C7-O8 4°; N6-C7-C9-C10 -21°,0.000
2,C1-O2-C3-O4 0°; O2-C3-C5-N6 178°; C3-C5-N6-C7 169°; C5-N6-C7-O8 4°; N6-C7-C9-C10 -17°,0.016
3,C1-O2-C3-O4 0°; O2-C3-C5-N6 171°; C3-C5-N6-C7 -75°; C5-N6-C7-O8 -11°; N6-C7-C9-C10 -160°,0.016
4,C1-O2-C3-O4 0°; O2-C3-C5-N6 -169°; C3-C5-N6-C7 83°; C5-N6-C7-O8 10°; N6-C7-C9-C10 -21°,0.058
5,C1-O2-C3-O4 3°; O2-C3-C5-N6 16°; C3-C5-N6-C7 69°; C5-N6-C7-O8 8°; N6-C7-C9-C10 161°,0.062